Calculated proton affinities of CC(N)c1snnc1S (isolated molecules, 298.15 K, machine-learned potential, ±0.02 eV):

{"ion_formed": "CC(N)c1sn[nH+]c1S", "atom": "N", "proton_affinity_ev": 9.341}
{"ion_formed": "CC(N)c1s[nH+]nc1S", "atom": "N", "proton_affinity_ev": 9.248}
{"ion_formed": "CC([NH3+])c1snnc1S", "atom": "N", "proton_affinity_ev": 9.218}